# Reaction enthalpies from bond strengths (calculated, isolated molecules, 298.15 K, bond dissociation enthalpies in kJ/mol, from a machine-learned potential, ±2 kJ/mol)

CC(=O)CC=CCC1CC1 + hydrogen chloride (Cl) → chloromethane (CCl) + O=CCC=CCC1CC1
Broken: C-C in CC(=O)CC=CCC1CC1 352.1, Cl-H in hydrogen chloride (Cl) 431.1
Formed: C-Cl in chloromethane (CCl) 349.7, C-H in O=CCC=CCC1CC1 371.7
ΔH = 783.2 - 721.4 = 61.8 kJ/mol